## Calculated enthalpies of homolysis (gas phase, 298.15 K, some bonds left out, machine-learned potential, ±0.5 kcal/mol)

### C=CC(O)S(C)(=O)=O

{"bond": "C-S", "radicals_formed": "C=C[CH]O + C[S](=O)=O", "enthalpy_of_homolysis_kcal_per_mol": 54.1}
{"bond": "C-S", "radicals_formed": "C=CC(O)[S](=O)=O + [CH3] (methyl radical)", "enthalpy_of_homolysis_kcal_per_mol": 71.3}
{"bond": "C-H", "radicals_formed": "C=C[C](O)S(C)(=O)=O + [H] (hydrogen atom)", "enthalpy_of_homolysis_kcal_per_mol": 81.8}
{"bond": "C-O", "radicals_formed": "C=C[CH]S(C)(=O)=O + [OH] (hydroxyl radical)", "enthalpy_of_homolysis_kcal_per_mol": 83.6}
{"bond": "C-C", "radicals_formed": "[CH]=C (vinyl radical) + CS(=O)(=O)[CH]O", "enthalpy_of_homolysis_kcal_per_mol": 96.6}
{"bond": "C-H", "radicals_formed": "[CH2]S(=O)(=O)C(O)C=C + [H] (hydrogen atom)", "enthalpy_of_homolysis_kcal_per_mol": 104.9}
{"bond": "C-H", "radicals_formed": "C=[C]C(O)S(C)(=O)=O + [H] (hydrogen atom)", "enthalpy_of_homolysis_kcal_per_mol": 111.6}
{"bond": "C-H", "radicals_formed": "[CH]=CC(O)S(C)(=O)=O + [H] (hydrogen atom)", "enthalpy_of_homolysis_kcal_per_mol": 112.4}

### CC(=O)CC1COC1=O

{"bond": "C-C", "radicals_formed": "C[C]=O (acetyl radical) + [CH2]C1COC1=O", "enthalpy_of_homolysis_kcal_per_mol": 84.3}
{"bond": "C-C", "radicals_formed": "[CH2]C(C)=O + O=C1[CH]CO1", "enthalpy_of_homolysis_kcal_per_mol": 85.2}
{"bond": "C-C", "radicals_formed": "[CH3] (methyl radical) + O=[C]CC1COC1=O", "enthalpy_of_homolysis_kcal_per_mol": 86.2}
{"bond": "C-H", "radicals_formed": "CC(=O)[CH]C1COC1=O + [H] (hydrogen atom)", "enthalpy_of_homolysis_kcal_per_mol": 93.5}
{"bond": "C-H", "radicals_formed": "[CH2]C(=O)CC1COC1=O + [H] (hydrogen atom)", "enthalpy_of_homolysis_kcal_per_mol": 96.4}
{"bond": "C-H", "radicals_formed": "CC(=O)C[C]1COC1=O + [H] (hydrogen atom)", "enthalpy_of_homolysis_kcal_per_mol": 97.3}
{"bond": "C-H", "radicals_formed": "CC(=O)CC1[CH]OC1=O + [H] (hydrogen atom)", "enthalpy_of_homolysis_kcal_per_mol": 101.8}

### CC(=O)NC(N)C(=O)O

{"bond": "C-N", "radicals_formed": "CC(=O)N[CH]C(=O)O + [NH2] (amino radical)", "enthalpy_of_homolysis_kcal_per_mol": 74.8}
{"bond": "C-N", "radicals_formed": "CC([NH])=O + N[CH]C(=O)O", "enthalpy_of_homolysis_kcal_per_mol": 80.7}
{"bond": "C-H", "radicals_formed": "CC(=O)N[C](N)C(=O)O + [H] (hydrogen atom)", "enthalpy_of_homolysis_kcal_per_mol": 84.7}
{"bond": "C-C", "radicals_formed": "CC(=O)N[CH]N + O=[C]O", "enthalpy_of_homolysis_kcal_per_mol": 88.0}
{"bond": "C-C", "radicals_formed": "[CH3] (methyl radical) + NC(N[C]=O)C(=O)O", "enthalpy_of_homolysis_kcal_per_mol": 90.4}
{"bond": "C-N", "radicals_formed": "C[C]=O (acetyl radical) + [NH]C(N)C(=O)O", "enthalpy_of_homolysis_kcal_per_mol": 98.2}
{"bond": "C-H", "radicals_formed": "[CH2]C(=O)NC(N)C(=O)O + [H] (hydrogen atom)", "enthalpy_of_homolysis_kcal_per_mol": 98.6}
{"bond": "N-H", "radicals_formed": "CC(=O)NC([NH])C(=O)O + [H] (hydrogen atom)", "enthalpy_of_homolysis_kcal_per_mol": 104.5}
{"bond": "N-H", "radicals_formed": "CC(=O)[N]C(N)C(=O)O + [H] (hydrogen atom)", "enthalpy_of_homolysis_kcal_per_mol": 109.9}
{"bond": "C-O", "radicals_formed": "CC(=O)NC(N)[C]=O + [OH] (hydroxyl radical)", "enthalpy_of_homolysis_kcal_per_mol": 113.2}
{"bond": "O-H", "radicals_formed": "CC(=O)NC(N)C([O])=O + [H] (hydrogen atom)", "enthalpy_of_homolysis_kcal_per_mol": 113.5}

### CC(=O)CC(N)O

{"bond": "C-C", "radicals_formed": "[CH2]C(C)=O + N[CH]O", "enthalpy_of_homolysis_kcal_per_mol": 83.8}
{"bond": "C-C", "radicals_formed": "[CH3] (methyl radical) + NC(O)C[C]=O", "enthalpy_of_homolysis_kcal_per_mol": 86.1}
{"bond": "C-C", "radicals_formed": "C[C]=O (acetyl radical) + [CH2]C(N)O", "enthalpy_of_homolysis_kcal_per_mol": 86.9}
{"bond": "C-N", "radicals_formed": "CC(=O)C[CH]O + [NH2] (amino radical)", "enthalpy_of_homolysis_kcal_per_mol": 88.5}
{"bond": "C-H", "radicals_formed": "CC(=O)C[C](N)O + [H] (hydrogen atom)", "enthalpy_of_homolysis_kcal_per_mol": 93.9}
{"bond": "C-H", "radicals_formed": "CC(=O)[CH]C(N)O + [H] (hydrogen atom)", "enthalpy_of_homolysis_kcal_per_mol": 94.8}
{"bond": "C-O", "radicals_formed": "CC(=O)C[CH]N + [OH] (hydroxyl radical)", "enthalpy_of_homolysis_kcal_per_mol": 95.3}
{"bond": "C-H", "radicals_formed": "[CH2]C(=O)CC(N)O + [H] (hydrogen atom)", "enthalpy_of_homolysis_kcal_per_mol": 96.4}
{"bond": "N-H", "radicals_formed": "CC(=O)CC([NH])O + [H] (hydrogen atom)", "enthalpy_of_homolysis_kcal_per_mol": 102.9}
{"bond": "O-H", "radicals_formed": "CC(=O)CC(N)[O] + [H] (hydrogen atom)", "enthalpy_of_homolysis_kcal_per_mol": 108.2}

### CC(C)CC(C)(C)Br

{"bond": "C-Br", "radicals_formed": "C[C](C)CC(C)C + [Br] (bromine atom)", "enthalpy_of_homolysis_kcal_per_mol": 68.4}
{"bond": "C-C", "radicals_formed": "C[CH]C (isopropyl radical) + [CH2]C(C)(C)Br", "enthalpy_of_homolysis_kcal_per_mol": 82.9}
{"bond": "C-C", "radicals_formed": "C[C](Br)CC(C)C + [CH3] (methyl radical)", "enthalpy_of_homolysis_kcal_per_mol": 85.1}
{"bond": "C-C", "radicals_formed": "[CH2]C(C)C + C[C](C)Br", "enthalpy_of_homolysis_kcal_per_mol": 85.2}
{"bond": "C-C", "radicals_formed": "[CH3] (methyl radical) + C[CH]CC(C)(C)Br", "enthalpy_of_homolysis_kcal_per_mol": 85.6}
{"bond": "C-H", "radicals_formed": "C[C](C)CC(C)(C)Br + [H] (hydrogen atom)", "enthalpy_of_homolysis_kcal_per_mol": 94.3}
{"bond": "C-H", "radicals_formed": "CC(C)[CH]C(C)(C)Br + [H] (hydrogen atom)", "enthalpy_of_homolysis_kcal_per_mol": 94.5}
{"bond": "C-H", "radicals_formed": "[CH2]C(C)(Br)CC(C)C + [H] (hydrogen atom)", "enthalpy_of_homolysis_kcal_per_mol": 98.1}
{"bond": "C-H", "radicals_formed": "[CH2]C(C)CC(C)(C)Br + [H] (hydrogen atom)", "enthalpy_of_homolysis_kcal_per_mol": 101.1}

### Nc1ccnc(F)c1

{"bond": "N-H", "radicals_formed": "[NH]c1ccnc(F)c1 + [H] (hydrogen atom)", "enthalpy_of_homolysis_kcal_per_mol": 97.3}
{"bond": "C-N", "radicals_formed": "[NH2] (amino radical) + Fc1c[c]ccn1", "enthalpy_of_homolysis_kcal_per_mol": 107.3}
{"bond": "C-H", "radicals_formed": "Nc1c[c]nc(F)c1 + [H] (hydrogen atom)", "enthalpy_of_homolysis_kcal_per_mol": 108.6}
{"bond": "C-H", "radicals_formed": "Nc1[c]cnc(F)c1 + [H] (hydrogen atom)", "enthalpy_of_homolysis_kcal_per_mol": 115.2}
{"bond": "C-H", "radicals_formed": "Nc1[c]c(F)ncc1 + [H] (hydrogen atom)", "enthalpy_of_homolysis_kcal_per_mol": 115.7}
{"bond": "C-F", "radicals_formed": "Nc1c[c]ncc1 + [F] (fluorine atom)", "enthalpy_of_homolysis_kcal_per_mol": 126.8}